Reaction enthalpies from bond strengths (calculated, gas phase, 298.15 K, bond dissociation enthalpies in kcal/mol, ±0.6 kcal/mol)

C=Cc1cccc(C(=O)OCC#N)c1 + O -> C=C(O)c1cccc(C(=O)OCC#N)c1 + [H][H]
Broken: C-H in C=Cc1cccc(C(=O)OCC#N)c1 103.7, O-H in O 118.6
Formed: C-O in C=C(O)c1cccc(C(=O)OCC#N)c1 103.4, H-H in [H][H] 104.1
ΔH = 222.3 - 207.5 = 14.8 kcal/mol

NCC1CCC1c1ccc([N+](=O)[O-])cc1 + CCl -> CCN + O=[N+]([O-])c1ccc(C2CCC2Cl)cc1
Broken: C-C in NCC1CCC1c1ccc([N+](=O)[O-])cc1 84.1, C-Cl in CCl 83.6
Formed: C-C in CCN 82.5, C-Cl in O=[N+]([O-])c1ccc(C2CCC2Cl)cc1 87.4
ΔH = 167.7 - 169.9 = -2.2 kcal/mol